Computed enthalpies of isomers of C9H14O2S2 (gas phase, 298.15 K, ±0.2 kcal/mol)

{"isomer": "COC(=O)[C@H]1CCC[C@@H]2SCS[C@@H]21", "relative_enthalpy_kcal_per_mol": 0.0}
{"isomer": "COC(=O)[C@H]1CCC[C@H]2SCS[C@@H]21", "relative_enthalpy_kcal_per_mol": 1.1}
{"isomer": "COC(=O)[C@H]1CCC[C@H]2SCS[C@H]21", "relative_enthalpy_kcal_per_mol": 1.4}
{"isomer": "COC(=O)[C@H]1CCC[C@@H]2SCS[C@H]21", "relative_enthalpy_kcal_per_mol": 2.1}